Calculated dissociation curves (gas phase, molecules kept rigid in the shapes that they have in contact, zero with the same shapes far apart, from a machine-learned potential, ±0.4 kJ/mol)

formate, O=C[O-] and urea, NC(N)=O, O···H

distance (Å): interaction energy (kJ/mol)
1.42: -84.6
1.62: -130.8
1.82: -141.0
2.02: -135.4
2.22: -123.9
2.52: -105.0
2.82: -88.1
3.32: -66.6
3.82: -51.8
4.82: -33.9
5.82: -23.6
7.82: -13.7

ethylene, C=C and dimethyl ether, COC, C···O

2.92: -3.1
3.12: -7.8
3.32: -8.9
3.52: -8.3
3.72: -7.2
4.02: -5.4
4.32: -3.9
4.82: -2.3
5.32: -1.3
6.32: -0.5
7.32: -0.3
9.32: -0.1

O=C(O)N(O)[SiH3] and dimethyl ether, COC, H···O

1.27: -6.2
1.47: -42.1
1.67: -49.3
1.87: -45.7
2.07: -38.7
2.37: -28.2
2.67: -20.0
3.17: -11.4
3.67: -6.8
4.67: -2.8
5.67: -1.3
7.67: -0.5

tetrahydrofuran, C1CCOC1 and cyclopentadiene, C1=CCC=C1, O···C

2.94: -6.7
3.14: -15.9
3.34: -17.9
3.54: -16.8
3.74: -14.5
4.04: -10.9
4.34: -7.9
4.84: -4.6
5.34: -2.7
6.34: -1.1
7.34: -0.6
9.34: -0.2

BrC1=CCC1 and ammonia, N, Br···N

3.45: -8.4
3.65: -12.0
3.85: -12.9
4.05: -12.4
4.25: -11.2
4.55: -9.0
4.85: -7.0
5.35: -4.5
5.85: -2.8
6.85: -1.2
7.85: -0.7
9.85: -0.2

N#CCC(=O)Br and trimethylamine, CN(C)C, Br···N

3.18: -27.1
3.38: -35.2
3.58: -37.2
3.78: -35.8
3.98: -32.7
4.28: -26.8
4.58: -21.0
5.08: -13.1
5.58: -7.9
6.58: -2.5
7.58: -0.8
9.58: 0.1